Reaction enthalpies from bond strengths, calculated (isolated molecules, 298.15 K, bond dissociation enthalpies in kcal/mol, ±0.4 kcal/mol)

[C-]#[N+]CCl + O -> [C-]#[N+]C(O)Cl + [H][H]: ΔH 16.3 kcal/mol
  broken: C-H in [C-]#[N+]CCl 91.6, O-H in O 118.6
  formed: C-O in [C-]#[N+]C(O)Cl 89.8, H-H in [H][H] 104.1